# Calculated geometry (isolated molecules, Å, at the energy minimum)

24
C10H11FO2
H -4.009 2.111 1.270
H -4.782 0.521 1.428
H 2.990 -0.604 -3.360
C 1.183 0.074 -0.565
C 2.007 -0.554 0.370
H -1.391 -0.744 -1.062
F -4.200 1.400 3.140
H 1.732 -0.534 1.417
C 3.174 -1.194 -0.030
C -0.103 0.721 -0.130
H 4.442 -1.708 -1.687
C 2.717 -0.595 -2.314
H 3.806 -1.670 0.706
C -2.652 0.496 1.599
C 1.549 0.044 -1.910
H -0.982 -1.100 0.632
H 0.920 0.532 -2.643
C -3.991 1.166 1.811
H 0.012 1.162 0.860
H -0.385 1.512 -0.825
C 3.532 -1.215 -1.375
C -1.217 -0.311 -0.080
O -1.880 0.193 2.463
O -2.471 0.297 0.285
SMILES: O=C(CF)OCCc1ccccc1